Bonds broken and formed, computed (isolated molecules, 298.15 K, bond dissociation enthalpies in kJ/mol, ±2 kJ/mol):

CC(=O)Nc1ccccc1C=O + C → CC(=O)Nc1ccccc1C + C=O: ΔH 73 kJ/mol
  broken: C-C in CC(=O)Nc1ccccc1C=O 435, C-H in C 438
  formed: C-C in CC(=O)Nc1ccccc1C 432, C-H in C=O 368